Relaxed molecules: calculated positions (Å); atoms in the order of the SMILES, hydrogens last

C=C[C@@H](C)OC(C)=O

18
C=C[C@@H](C)OC(C)=O
C 2.012 0.057 -1.580
C 0.723 -0.235 -1.428
C -0.216 0.588 -0.606
C -1.454 0.995 -1.372
O -0.683 -0.205 0.514
C 0.122 -0.233 1.594
C -0.421 -1.164 2.637
O 1.140 0.403 1.692
H 2.450 0.911 -1.082
H 2.660 -0.553 -2.194
H 0.293 -1.106 -1.912
H 0.308 1.456 -0.209
H -1.174 1.613 -2.222
H -1.979 0.115 -1.740
H -2.129 1.561 -0.731
H -1.483 -0.989 2.785
H 0.124 -1.024 3.564
H -0.296 -2.189 2.292

COC(=O)CC(=O)/C=C/[S@@](C)=O

22
COC(=O)CC(=O)/C=C/[S@@](C)=O
C 0.868 -1.168 -3.056
O 1.097 -1.682 -1.736
C 1.367 -0.755 -0.815
O 1.444 0.425 -1.051
C 1.534 -1.384 0.548
C 0.184 -1.678 1.201
O -0.190 -2.820 1.346
C -0.656 -0.547 1.652
C -0.316 0.735 1.511
S -1.404 1.999 2.117
C -1.669 2.752 0.502
O -2.669 1.352 2.519
H 0.679 -2.036 -3.675
H 0.010 -0.501 -3.054
H 1.743 -0.626 -3.405
H 2.050 -2.334 0.453
H 2.110 -0.698 1.165
H -1.607 -0.805 2.106
H 0.608 1.080 1.063
H -2.311 3.613 0.661
H -2.157 2.019 -0.136
H -0.712 3.061 0.086

CC[C@@H](CC1CC1)OC(C)=O

27
CC[C@@H](CC1CC1)OC(C)=O
C -2.316 -2.122 1.011
C -2.040 -1.210 -0.174
C -0.590 -0.777 -0.260
C -0.307 0.095 -1.472
C 1.126 0.542 -1.576
C 1.457 1.753 -2.397
C 1.558 1.811 -0.897
O -0.306 -0.013 0.934
C 0.872 -0.234 1.544
C 1.041 0.698 2.708
O 1.673 -1.066 1.203
H -3.360 -2.430 1.034
H -2.095 -1.616 1.949
H -1.701 -3.022 0.961
H -2.669 -0.318 -0.122
H -2.288 -1.721 -1.106
H 0.067 -1.646 -0.261
H -0.585 -0.475 -2.363
H -0.961 0.971 -1.436
H 1.857 -0.256 -1.583
H 2.374 1.751 -2.966
H 0.635 2.278 -2.863
H 0.799 2.370 -0.367
H 2.542 1.843 -0.455
H 1.043 1.725 2.347
H 0.203 0.590 3.393
H 1.973 0.479 3.215

C#C[C@@H]1C[C@H]1/C=C/C

18
C#C[C@@H]1C[C@H]1/C=C/C
C 1.835 0.339 -3.671
C 1.518 0.379 -2.508
C 1.128 0.402 -1.124
C 1.423 -0.794 -0.247
C 0.012 -0.518 -0.653
C -0.992 -0.001 0.304
C -0.927 -0.115 1.631
C -1.954 0.427 2.573
H 2.113 0.306 -4.694
H 1.170 1.367 -0.640
H 1.715 -0.584 0.771
H 1.927 -1.625 -0.714
H -0.380 -1.150 -1.438
H -1.844 0.511 -0.136
H -0.087 -0.641 2.072
H -2.389 -0.372 3.175
H -2.757 0.923 2.032
H -1.512 1.144 3.265

CCN(C=O)CC(F)(F)F

18
CCN(C=O)CC(F)(F)F
C -1.902 0.180 1.179
C -0.422 -0.166 1.228
N 0.117 -0.550 -0.068
C 0.252 -1.864 -0.407
O 0.583 -2.270 -1.498
C 0.337 0.443 -1.085
C 1.692 1.108 -0.959
F 2.691 0.233 -1.033
F 1.854 2.006 -1.935
F 1.821 1.760 0.208
H -2.485 -0.676 0.842
H -2.253 0.470 2.168
H -2.095 1.011 0.502
H -0.257 -1.004 1.904
H 0.158 0.671 1.614
H 0.024 -2.532 0.435
H -0.418 1.226 -1.038
H 0.302 -0.043 -2.058

C/N=C(\Cc1ccncc1)C(N)=O

24
C/N=C(\Cc1ccncc1)C(N)=O
C 1.018 1.517 1.830
N 0.908 0.075 1.928
C -0.052 -0.538 1.361
C -1.178 0.054 0.546
C -0.735 0.325 -0.871
C -0.550 1.619 -1.344
C -0.127 1.808 -2.656
N 0.124 0.811 -3.505
C -0.057 -0.430 -3.041
C -0.480 -0.724 -1.752
C -0.051 -2.052 1.464
N 0.934 -2.559 2.225
O -0.892 -2.721 0.885
H 0.059 2.027 1.728
H 1.629 1.761 0.960
H 1.528 1.890 2.714
H -1.995 -0.665 0.539
H -1.526 0.977 1.006
H -0.740 2.475 -0.710
H 0.015 2.810 -3.041
H 0.145 -1.230 -3.741
H -0.616 -1.748 -1.436
H 1.029 -3.554 2.296
H 1.615 -1.930 2.610

C1CC([C@@H]2N[C@H]2[C@H]2CO2)C1

23
C1CC([C@@H]2N[C@H]2[C@H]2CO2)C1
C -0.764 -2.505 -1.787
C -1.259 -1.052 -1.952
C -1.033 -0.851 -0.435
C -0.499 0.470 0.026
N 0.885 0.792 -0.371
C 0.567 0.574 1.043
C 0.596 1.736 1.975
C 1.677 2.718 1.929
O 0.386 3.013 1.373
C -0.087 -2.073 -0.467
H -0.128 -2.914 -2.569
H -1.591 -3.189 -1.606
H -0.542 -0.456 -2.515
H -2.261 -0.891 -2.346
H -1.943 -1.091 0.119
H -1.195 1.301 -0.004
H 0.933 1.796 -0.523
H 0.975 -0.345 1.452
H 0.072 1.600 2.915
H 2.464 2.591 1.196
H 1.929 3.286 2.814
H 0.937 -1.746 -0.642
H -0.118 -2.762 0.375

FC(F)(F)O/C=C/c1cccs1

17
FC(F)(F)O/C=C/c1cccs1
F 3.708 0.370 -1.376
C 3.360 1.377 -0.573
F 3.771 1.054 0.654
F 3.992 2.465 -0.959
O 2.038 1.628 -0.618
C 1.217 0.581 -0.229
C -0.102 0.752 -0.255
C -1.072 -0.257 0.124
C -2.437 -0.111 0.102
C -3.130 -1.277 0.524
C -2.281 -2.290 0.863
S -0.640 -1.835 0.669
H 1.719 -0.326 0.078
H -0.496 1.706 -0.582
H -2.918 0.803 -0.211
H -4.204 -1.359 0.575
H -2.527 -3.277 1.214